## Electron affinities of radicals (computed, isolated molecules, 298.15 K, machine-learned potential, ±2 kJ/mol)

radical,anion,electron affinity (kJ/mol)
COC(=O)c1ccc(C([NH])=O)cc1,COC(=O)c1ccc(C([NH-])=O)cc1,315